**Calculated conformers (isolated molecules, atoms numbered as in the SMILES, hydrogens last, from a machine-learned potential, ±0.1 kcal/mol)**

**CC(=O)NCC(C)(C)[C@]12OC[C@H]1C[C@@](O)(Cl)[C@@H](NN)N2[C@H](C)N**

conformer	shape	relative energy (kcal/mol)
1	C1-C2-N4-C5 -179°; C2-N4-C5-C6 143°; N4-C5-C6-C7 58°; C5-C6-C9-O10 -177°; C13-C14-O15-H41 -171°; hydrogen bond N19-H···O3 2.15 Å	0.00
2	C1-C2-N4-C5 180°; C2-N4-C5-C6 -97°; N4-C5-C6-C7 170°; C5-C6-C9-O10 -58°; C13-C14-O15-H41 -165°; hydrogen bond N4-H···N23 2.06 Å; hydrogen bond N23-H···O10 2.04 Å	2.05
3	C1-C2-N4-C5 -176°; C2-N4-C5-C6 -103°; N4-C5-C6-C7 -54°; C5-C6-C9-O10 59°; C13-C14-O15-H41 -163°; hydrogen bond N19-H···N23 2.09 Å	5.18
4	C1-C2-N4-C5 177°; C2-N4-C5-C6 101°; N4-C5-C6-C7 65°; C5-C6-C9-O10 176°; C13-C14-O15-H41 -164°	6.18
5	C1-C2-N4-C5 -174°; C2-N4-C5-C6 -96°; N4-C5-C6-C7 76°; C5-C6-C9-O10 -20°; C13-C14-O15-H41 -155°; hydrogen bond N18-H···N23 2.01 Å	6.73

**CC(=O)NCC(C)(C)[C@H]1C[C@H]2COCO[C@H]2[C@H](O)C1**

conformer	shape	relative energy (kcal/mol)
1	C1-C2-N4-C5 -180°; C2-N4-C5-C6 -101°; N4-C5-C6-C7 -60°; C5-C6-C9-C10 67°; C16-C17-O18-H42 36°; hydrogen bond O18-H···O15 2.19 Å	0.00
2	C1-C2-N4-C5 -177°; C2-N4-C5-C6 103°; N4-C5-C6-C7 53°; C5-C6-C9-C10 -51°; C16-C17-O18-H42 35°; hydrogen bond O18-H···O15 2.18 Å	1.44
3	C1-C2-N4-C5 178°; C2-N4-C5-C6 -99°; N4-C5-C6-C7 52°; C5-C6-C9-C10 164°; C16-C17-O18-H42 169°	1.95
4	C1-C2-N4-C5 180°; C2-N4-C5-C6 -95°; N4-C5-C6-C7 -63°; C5-C6-C9-C10 154°; C16-C17-O18-H42 -73°; hydrogen bond O18-H···O3 1.99 Å	3.09
5	C1-C2-N4-C5 -180°; C2-N4-C5-C6 104°; N4-C5-C6-C7 56°; C5-C6-C9-C10 56°; C16-C17-O18-H42 -76°	4.26

**CC(=O)NCC(C)(C)[C@H]1C[C@H]2COCO[C@@H]2[C@H](O)C1**

conformer	shape	relative energy (kcal/mol)
1	C1-C2-N4-C5 -178°; C2-N4-C5-C6 -106°; N4-C5-C6-C7 68°; C5-C6-C9-C10 -179°; C16-C17-O18-H42 48°; C6 on C9 equatorial; C12 on C11 equatorial; O15 on C16 equatorial; O18 on C17 axial; C10 on C11 equatorial; C17 on C16 equatorial	0.00
2	C1-C2-N4-C5 179°; C2-N4-C5-C6 103°; N4-C5-C6-C7 -61°; C5-C6-C9-C10 166°; C16-C17-O18-H42 48°; C6 on C9 equatorial; C12 on C11 equatorial; O15 on C16 equatorial; O18 on C17 axial; C10 on C11 equatorial; C17 on C16 equatorial	2.08
3	C1-C2-N4-C5 177°; C2-N4-C5-C6 127°; N4-C5-C6-C7 41°; C5-C6-C9-C10 48°; C16-C17-O18-H42 48°; C6 on C9 equatorial; C12 on C11 equatorial; O15 on C16 equatorial; O18 on C17 axial; C10 on C11 equatorial; C17 on C16 equatorial	2.54
4	C1-C2-N4-C5 -178°; C2-N4-C5-C6 -99°; N4-C5-C6-C7 64°; C5-C6-C9-C10 83°; C16-C17-O18-H42 49°; C6 on C9 equatorial; C12 on C11 equatorial; O15 on C16 equatorial; O18 on C17 axial; C10 on C11 equatorial; C17 on C16 equatorial	3.58
5	C1-C2-N4-C5 -1°; C2-N4-C5-C6 -109°; N4-C5-C6-C7 -56°; C5-C6-C9-C10 171°; C16-C17-O18-H42 49°; C6 on C9 equatorial; C12 on C11 equatorial; O15 on C16 equatorial; O18 on C17 axial; C10 on C11 equatorial; C17 on C16 equatorial	4.32

**CC(=O)NCC(C)(C)[C@H]1C[C@H]2COCO[C@@H]2[C@@H](O)C1**

conformer	shape	relative energy (kcal/mol)
1	C1-C2-N4-C5 176°; C2-N4-C5-C6 102°; N4-C5-C6-C7 173°; C5-C6-C9-C10 167°; C16-C17-O18-H42 -53°; C6 on C9 equatorial; C12 on C11 equatorial; O15 on C16 equatorial; O18 on C17 equatorial; C10 on C11 equatorial; C17 on C16 equatorial	0.00
2	C1-C2-N4-C5 -179°; C2-N4-C5-C6 -103°; N4-C5-C6-C7 -55°; C5-C6-C9-C10 176°; C16-C17-O18-H42 -51°; C6 on C9 equatorial; C12 on C11 equatorial; O15 on C16 equatorial; O18 on C17 equatorial; C10 on C11 equatorial; C17 on C16 equatorial	1.48
3	C1-C2-N4-C5 180°; C2-N4-C5-C6 101°; N4-C5-C6-C7 -40°; C5-C6-C9-C10 -173°; C16-C17-O18-H42 -51°; C6 on C9 equatorial; C12 on C11 equatorial; O15 on C16 equatorial; O18 on C17 equatorial; C10 on C11 equatorial; C17 on C16 equatorial	1.62
4	C1-C2-N4-C5 178°; C2-N4-C5-C6 100°; N4-C5-C6-C7 179°; C5-C6-C9-C10 -83°; C16-C17-O18-H42 -51°; C6 on C9 equatorial; C12 on C11 equatorial; O15 on C16 equatorial; O18 on C17 equatorial; C10 on C11 equatorial; C17 on C16 equatorial	1.96
5	C1-C2-N4-C5 178°; C2-N4-C5-C6 -99°; N4-C5-C6-C7 63°; C5-C6-C9-C10 -45°; C16-C17-O18-H42 -52°; C6 on C9 equatorial; C12 on C11 equatorial; O15 on C16 equatorial; O18 on C17 equatorial; C10 on C11 equatorial; C17 on C16 equatorial	2.28

**CC(=O)NCC(C)(C)CN(C)c1nncnc1C(=O)O/C=N/O**

conformer	shape	relative energy (kcal/mol)
1	C1-C2-N4-C5 -177°; C2-N4-C5-C6 -167°; N4-C5-C6-C7 -62°; C5-C6-C9-N10 59°; C6-C9-N10-C11 -96°; hydrogen bond O23-H···O3 1.89 Å	0.00
2	C1-C2-N4-C5 177°; C2-N4-C5-C6 -103°; N4-C5-C6-C7 40°; C5-C6-C9-N10 51°; C6-C9-N10-C11 -100°; hydrogen bond N4-H···O19 2.12 Å	1.51
3	C1-C2-N4-C5 176°; C2-N4-C5-C6 -98°; N4-C5-C6-C7 -61°; C5-C6-C9-N10 179°; C6-C9-N10-C11 -95°	2.02
4	C1-C2-N4-C5 -177°; C2-N4-C5-C6 -101°; N4-C5-C6-C7 57°; C5-C6-C9-N10 61°; C6-C9-N10-C11 -87°	5.49

**CC(=O)NCC(C)(C)CN(C)c1nncnc1C(=O)O/C=N\O**

conformer	shape	relative energy (kcal/mol)
1	C1-C2-N4-C5 -179°; C2-N4-C5-C6 -158°; N4-C5-C6-C7 -174°; C5-C6-C9-N10 -66°; C6-C9-N10-C11 -96°; hydrogen bond N4-H···O23 2.27 Å	0.00
2	C1-C2-N4-C5 178°; C2-N4-C5-C6 -105°; N4-C5-C6-C7 40°; C5-C6-C9-N10 52°; C6-C9-N10-C11 -100°; hydrogen bond N4-H···O19 2.11 Å	0.17
3	C1-C2-N4-C5 179°; C2-N4-C5-C6 96°; N4-C5-C6-C7 -59°; C5-C6-C9-N10 -78°; C6-C9-N10-C11 -89°; hydrogen bond N4-H···N13 2.25 Å	0.19
4	C1-C2-N4-C5 -176°; C2-N4-C5-C6 99°; N4-C5-C6-C7 179°; C5-C6-C9-N10 174°; C6-C9-N10-C11 92°	0.42
5	C1-C2-N4-C5 -174°; C2-N4-C5-C6 -99°; N4-C5-C6-C7 172°; C5-C6-C9-N10 -67°; C6-C9-N10-C11 -83°; hydrogen bond N4-H···O19 2.25 Å	1.57